Computed forces (eV/Å, ±0.009) and positions (Å), a distorted molecule. Atoms in the order of the SMILES, hydrogens last

## CC(=O)/C=C/C=C\[Si](C)(C)C

Energy above the relaxed shape: 0.404 eV

atom Fx Fy Fz x y z
C1 1.528 0.389 2.192 0.692 -1.809 -3.095
C2 -0.509 -1.459 0.633 1.009 -0.414 -3.605
O3 0.487 0.729 -1.195 1.376 -0.300 -4.743
C4 -0.097 -1.800 0.410 0.862 0.740 -2.708
C5 -0.325 0.569 1.281 0.505 0.657 -1.429
C6 0.444 -0.949 -1.917 0.369 1.847 -0.542
C7 0.096 1.362 0.937 -0.027 1.767 0.723
Si8 -0.832 -0.861 0.644 -0.469 0.313 1.741
C9 -1.034 -1.518 -0.804 0.946 -0.893 1.898
C10 0.413 -1.144 0.929 -1.985 -0.545 0.987
C11 0.881 -1.216 0.584 -0.936 0.940 3.451
H12 0.099 -0.155 -0.658 0.861 -2.579 -3.814
H13 -0.855 0.208 -1.170 1.376 -2.018 -2.197
H14 -0.814 -0.045 0.186 -0.298 -1.868 -2.703
H15 0.428 2.183 -0.968 1.154 1.628 -3.129
H16 -0.095 0.095 -0.098 0.303 -0.313 -0.983
H17 -0.099 0.031 0.399 0.612 2.774 -1.063
H18 0.013 -0.361 -0.392 -0.078 2.721 1.281
H19 0.081 0.672 -0.392 0.676 -1.769 2.537
H20 0.969 0.541 0.372 1.828 -0.465 2.292
H21 0.029 0.251 0.631 1.170 -1.313 0.890
H22 -0.038 0.054 0.030 -1.775 -0.951 -0.005
H23 0.307 1.034 -0.742 -2.295 -1.421 1.644
H24 -0.254 0.183 -0.020 -2.819 0.137 0.911
H25 0.172 0.516 -0.586 -1.230 0.092 4.119
H26 -0.343 -0.011 -0.285 -0.083 1.422 3.960
H27 -0.651 0.705 -0.001 -1.763 1.607 3.414

Bond to hydrogen, length, relaxed length, force on H away from its neighbour:
C1–H12 1.067 1.085 0.571
C1–H13 1.148 1.090 -1.462
C1–H14 1.066 1.089 0.827
C4–H15 1.025 1.084 2.410
C5–H16 1.087 1.084 -0.107
C6–H17 1.091 1.086 -0.186
C7–H18 1.106 1.088 -0.510
C9–H19 1.117 1.092 -0.771
C9–H20 1.057 1.091 1.167
C9–H21 1.115 1.091 -0.659
C10–H22 1.092 1.091 -0.055
C10–H23 1.138 1.091 -1.308
C10–H24 1.080 1.090 0.313
C11–H25 1.119 1.090 -0.786
C11–H26 1.104 1.091 -0.401
C11–H27 1.063 1.092 0.949